Calculated geometry (gas phase, Å, at the energy minimum)

O=C(/C=C\Cc1ccccc1)CC1CC1, C14H16O:

31
C14H16O
H 1.5927 2.0094 0.3794
H -3.7693 -0.0023 -2.2879
H 1.7707 1.3317 -1.8594
H 1.6099 -1.0336 -2.4150
H -1.3619 0.1920 -5.8231
H 1.9494 0.9247 2.6902
H -1.7429 -0.4592 -0.9380
C 1.2918 0.6454 -1.1683
C -1.6684 -0.3137 -2.0077
H 0.5980 -1.3692 -0.9988
C 0.9551 0.0434 5.0684
C -2.8024 -0.0564 -2.7683
H -3.5806 0.3299 -4.7342
H 0.4562 1.8246 2.6564
H 0.6503 -0.2775 -4.4731
O -0.1854 -0.6682 1.0443
H -0.7308 -0.2379 3.6672
C -2.6975 0.1303 -4.1438
C 1.1762 -1.1804 4.2191
H 0.3127 -0.0477 5.9304
C 0.5510 0.2853 1.2142
H 2.1524 -1.3119 3.7751
C -0.3175 -0.2085 -3.9922
C 1.1759 1.0474 0.1054
C -0.4145 -0.3948 -2.6152
C 0.8179 -0.6421 -1.7744
C -1.4520 0.0534 -4.7548
H 1.7846 0.7244 5.1914
H 0.6812 -2.0945 4.5059
C 0.3326 -0.0529 3.7056
C 0.8647 0.8092 2.6016

Rotational constants (GHz): 1.771, 0.229, 0.216

CC#CCO/C=C\[C@H]1CO1, C8H10O2:

20
C8H10O2
C 1.2780 0.6865 -1.1682
H 1.8677 1.5069 0.7588
C 0.0878 -1.9464 0.9423
C 2.9500 2.5844 -0.8140
H -4.3826 -1.0349 1.7401
H 0.3401 -1.2014 -1.3817
H -4.4459 -1.5965 0.0675
C -1.3356 -1.6144 0.8951
H 1.1978 0.9032 -2.2237
H 0.3843 -2.2162 1.9524
C -2.5027 -1.3175 0.8327
O 1.6193 3.0706 -0.6567
H -4.0181 0.0776 0.4214
H 3.6769 2.9994 -0.1274
C -3.9130 -0.9506 0.7624
H 3.2756 2.4699 -1.8408
C 1.8969 1.7023 -0.3051
C 0.8077 -0.4787 -0.7235
O 0.9194 -0.8491 0.5826
H 0.2966 -2.7951 0.2858

Rotational constants (GHz): 2.548, 0.530, 0.468

NC[C@H]1CC(=O)N([N+](=O)[O-])C1, C5H9N3O3:

20
C5H9N3O3
C -0.7533 0.2173 0.4757
H -0.8050 -0.5915 1.2072
O -3.5597 -0.4663 -1.5798
O -1.2199 -1.2819 -2.7083
H 0.7503 1.3651 -0.5225
O -3.3449 -0.1342 0.5618
N -1.5403 -0.1036 -0.7116
H 2.2292 0.7935 2.7670
H -1.1199 1.1240 0.9416
H 1.6266 -0.9037 1.2954
H 0.9474 -1.6371 -0.9413
C -0.7949 -0.7466 -1.7267
N 1.6053 1.0427 2.0125
C 0.6495 0.3537 -0.1202
H 2.7163 0.1488 0.3997
C 0.6495 -0.6405 -1.2780
N -2.9210 -0.2559 -0.5761
H 1.8608 1.9776 1.7219
C 1.7420 0.1077 0.9003
H 1.2821 -0.3692 -2.1186

Rotational constants (GHz): 1.997, 0.752, 0.564

C#C[C@H](CS)[C@H](S)OC(=O)[C@H]1CC[C@H](C(F)F)C1, C12H16F2O2S2:

34
C12H16F2O2S2
H -0.9739 -0.5027 -3.4532
C 0.5680 -1.7991 -2.5747
C -1.2788 -0.8353 -1.3150
H -0.1967 0.9895 3.8532
C -0.6393 2.2276 2.1487
H 0.4674 2.2551 0.2851
H -1.5437 -2.1113 -3.0080
H -1.1393 -2.8028 -0.4670
O -1.1273 0.9641 0.2018
C 0.1461 3.3435 2.6750
C -0.7472 0.5468 -1.0249
H 1.4288 5.0149 3.5108
C -0.5825 -1.8642 -0.4127
S 1.4727 0.3547 2.2435
H -2.3559 -0.8187 -1.1490
C 1.3981 -3.3710 -0.7717
C -0.1697 0.9035 2.7699
H 0.7264 -2.7161 -3.1423
S -1.4671 3.6244 -0.0474
H 1.2723 -1.0622 -2.9499
F 2.6427 -3.4609 -1.3133
C 0.7958 -2.0285 -1.0620
H -0.8448 0.1055 2.4712
H -1.6858 2.3647 2.4395
H 0.8069 -4.2035 -1.1587
C -0.8821 -1.2958 -2.7156
H -0.9418 3.5244 -1.2733
H 2.1381 1.4178 2.7122
F 1.5380 -3.5517 0.5704
C 0.8378 4.2212 3.1256
H -0.5283 -1.5667 0.6316
C -0.5643 2.2110 0.6206
O -0.0536 1.2030 -1.7593
H 1.4830 -1.2809 -0.6612

Rotational constants (GHz): 0.534, 0.214, 0.169